# Isomers (computed, isolated molecules, 298.15 K, from a machine-learned potential, ±0.01 eV)

## C6H9NO

isomer: ΔH relative to the lowest isomer listed (eV)
C#CC/C(CC)=N\O: 0.000
C#CC/C(CC)=N/O: 0.013

## C12H17N3O

CC(=O)NCN(C)/C=C/c1ccc(N)cc1: 0.000
CC(=O)NCN(C)/C=C\c1ccc(N)cc1: 0.140

## C7H12N2O

CC/N=C/C=C\NC(C)=O: 0.000
CC/N=C/C=C/NC(C)=O: 0.198
CC/N=C\C=C\NC(C)=O: 0.352
CC/N=C\C=C/NC(C)=O: 0.406

## C15H20N2O

CN(C)[C@@H]1C[C@H]2C[C@@H](C#Cc3cocn3)CC[C@H]21: 0.000
CN(C)[C@@H]1C[C@@H]2C[C@@H](C#Cc3cocn3)CC[C@@H]21: 0.010
CN(C)[C@@H]1C[C@@H]2C[C@@H](C#Cc3cocn3)CC[C@H]21: 0.198
CN(C)[C@@H]1C[C@@H]2C[C@H](C#Cc3cocn3)CC[C@H]21: 0.199

## C6H14SSi

C[Si](C)(C)C/C=C\S: 0.000
C[Si](C)(C)C/C=C/S: 0.058

## C7H8N2

N#C/N=C/C=C/C1CC1: 0.000
N#C/N=C\C=C\C1CC1: 0.001
N#C/N=C\C=C/C1CC1: 0.035
N#C/N=C/C=C\C1CC1: 0.099

## C13H26FN3

CC[C@@H]1CN[C@@]2(NC)C[C@@H](CN)CC[C@@H]2[C@@H]1F: 0.000
CC[C@@H]1CN[C@@]2(NC)C[C@H](CN)CC[C@H]2[C@H]1F: 0.056
CC[C@@H]1CN[C@@]2(NC)C[C@@H](CN)CC[C@H]2[C@H]1F: 0.155
CC[C@@H]1CN[C@]2(NC)C[C@@H](CN)CC[C@@H]2[C@H]1F: 0.307

## C15H22Si

Cc1ccc(/C(=C\[Si](C)(C)C)C2CC2)cc1: 0.000
Cc1ccc(/C(=C/[Si](C)(C)C)C2CC2)cc1: 0.085